Computed forces (±0.009 eV/Å), one bond to hydrogen stretched or pressed. Atoms in the order of the SMILES, hydrogens last

molecule,bond,relaxed length (Å),length (Å),"force on H, away from its neighbour (eV/Å)",energy above the relaxed shape (eV)
CCOC(=O)OCC,C7–H15,1.088,1.414,-4.431,0.982
CC(=O)C[C@@H](c1ccccc1)[C@H]1CO1,C1–H15,1.090,1.004,3.685,0.147
CC(C)[C@@H]1CO[C@@H](OO)C1,C1–H12,1.090,1.003,3.774,0.154
CN(CC1CCC1)C(=O)Cc1ccco1,C3–H20,1.086,1.411,-4.721,1.026